Bond lengths and angles, calculated (isolated molecules, atoms numbered as in the SMILES, hydrogens last)

C(=N/Cc1ccccc1)/c1cccs1:

bond: length (Å)
C1=N2: 1.276
N2-C3: 1.451
C3-C4: 1.512
C4:C5: 1.396
C5:C6: 1.389
C6:C7: 1.392
C7:C8: 1.389
C8:C9: 1.393
C1-C10: 1.467
C10:C11: 1.377
C11:C12: 1.417
C12:C13: 1.368
C13:S14: 1.704
C9:C4: 1.391
S14:C10: 1.726

angle: value (degrees)
N2-C1-C10: 130.1
C1-N2-C3: 119.8
N2-C3-C4: 113.5
C3-C4-C5: 118.7
C3-C4-C9: 122.3
C5-C4-C9: 119.0
C4-C5-C6: 120.8
C5-C6-C7: 120.0
C6-C7-C8: 119.5
C7-C8-C9: 120.4
C8-C9-C4: 120.3
C1-C10-C11: 132.2
C1-C10-S14: 117.3
C11-C10-S14: 110.5

C(=N\Cc1ccccc1)/c1cccs1:

bond: length (Å)
C1=N2: 1.273
N2-C3: 1.463
C3-C4: 1.503
C4:C5: 1.394
C5:C6: 1.391
C6:C7: 1.391
C7:C8: 1.391
C8:C9: 1.390
C1-C10: 1.452
C10:C11: 1.373
C11:C12: 1.418
C12:C13: 1.367
C13:S14: 1.711
C9:C4: 1.395
S14:C10: 1.719

angle: value (degrees)
N2-C1-C10: 121.1
C1-N2-C3: 119.7
N2-C3-C4: 117.0
C3-C4-C5: 120.6
C3-C4-C9: 120.6
C5-C4-C9: 118.8
C4-C5-C6: 120.8
C5-C6-C7: 120.0
C6-C7-C8: 119.7
C7-C8-C9: 120.0
C8-C9-C4: 120.7
C1-C10-C11: 126.7
C1-C10-S14: 121.9
C11-C10-S14: 111.4

CN[C@@H]1CC[C@H]2CCCC[C@@H]2OC1:

bond: length (Å)
C1-N2: 1.453
N2-C3: 1.459
C3-C4: 1.531
C4-C5: 1.528
C5-C6: 1.528
C6-C7: 1.530
C7-C8: 1.522
C8-C9: 1.523
C9-C10: 1.523
C10-C11: 1.520
C11-O12: 1.422
O12-C13: 1.410
C13-C3: 1.530
C11-C6: 1.528

angle: value (degrees)
C1-N2-C3: 114.2
N2-C3-C4: 115.4
N2-C3-C13: 106.4
C4-C3-C13: 111.8
C3-C4-C5: 113.0
C4-C5-C6: 117.1
C5-C6-C7: 109.5
C5-C6-C11: 113.7
C7-C6-C11: 110.9
C6-C7-C8: 112.7
C7-C8-C9: 110.2
C8-C9-C10: 110.4
C9-C10-C11: 112.3
C10-C11-O12: 106.8

COC(=O)n1cc(S(N)(=O)=O)nn1:

bond: length (Å)
C1-O2: 1.440
O2-C3: 1.314
C3=O4: 1.197
C3-N5: 1.419
N5:C6: 1.358
C6:C7: 1.362
C7-S8: 1.753
S8-N9: 1.623
S8=O10: 1.422
S8=O11: 1.419
C7:N12: 1.370
N12:N13: 1.289
N13:N5: 1.362

angle: value (degrees)
C1-O2-C3: 113.7
O2-C3-O4: 128.1
O2-C3-N5: 110.8
O4-C3-N5: 121.0
C3-N5-C6: 125.0
C3-N5-N13: 123.8
C6-N5-N13: 111.2
N5-C6-C7: 103.4
C6-C7-S8: 128.4
C6-C7-N12: 109.4
S8-C7-N12: 122.2
C7-S8-N9: 105.6
C7-S8-O10: 105.6
C7-S8-O11: 107.6

O=C(/C=C/CCO)OCS:

bond: length (Å)
O1=C2: 1.207
C2-C3: 1.474
C3=C4: 1.335
C4-C5: 1.492
C5-C6: 1.518
C6-O7: 1.420
C2-O8: 1.352
O8-C9: 1.426
C9-S10: 1.799

angle: value (degrees)
O1-C2-C3: 126.3
O1-C2-O8: 123.0
C3-C2-O8: 110.7
C2-C3-C4: 120.5
C3-C4-C5: 124.1
C4-C5-C6: 112.0
C5-C6-O7: 107.4
C2-O8-C9: 114.5
O8-C9-S10: 114.0

O=C(/C=C\CCO)OCS:

bond: length (Å)
O1=C2: 1.210
C2-C3: 1.473
C3=C4: 1.340
C4-C5: 1.496
C5-C6: 1.528
C6-O7: 1.416
C2-O8: 1.350
O8-C9: 1.427
C9-S10: 1.798

angle: value (degrees)
O1-C2-C3: 126.9
O1-C2-O8: 122.8
C3-C2-O8: 110.3
C2-C3-C4: 124.0
C3-C4-C5: 127.0
C4-C5-C6: 110.8
C5-C6-O7: 111.8
C2-O8-C9: 114.9
O8-C9-S10: 114.1